## Enthalpies of isomers (calculated, gas phase, 298.15 K)

### C5H4F3N (±0.8 kJ/mol)

isomer: relative enthalpy (kJ/mol)
C/C(=C\C#N)C(F)(F)F: 0.0
C/C(=C/C#N)C(F)(F)F: 14.4

### C17H16ClN3O (±1.3 kJ/mol)

N#Cc1cc([C@H](CN)[C@@H](O)/C=C\c2ccccc2)ncc1Cl: 0.0
N#Cc1cc([C@H](CN)[C@H](O)/C=C/c2ccccc2)ncc1Cl: 3.2
N#Cc1cc([C@H](CN)[C@H](O)/C=C\c2ccccc2)ncc1Cl: 3.7
N#Cc1cc([C@H](CN)[C@@H](O)/C=C/c2ccccc2)ncc1Cl: 7.0

### C10H16NP (±0.9 kJ/mol)

CP(C)[C@H]1C=CCC[C@@H]1CC#N: 0.0
CP(C)[C@H]1C=CCC[C@H]1CC#N: 4.7

### C6H7ClN4O3 (±1 kJ/mol)

NC(=O)[C@H](O)[C@H](Cl)c1ncnc(O)n1: 0.0
NC(=O)[C@H](O)[C@@H](Cl)c1ncnc(O)n1: 4.4

### C8H10F4O (±1 kJ/mol)

C=C[C@H](F)C[C@H](C=C)OC(F)(F)F: 0.0
C=C[C@H](F)C[C@@H](C=C)OC(F)(F)F: 1.7

### C14H15NO2 (±1.1 kJ/mol)

O[C@@H](Cc1ccccc1)[C@H](O)c1ccncc1: 0.0
O[C@H](Cc1ccccc1)[C@H](O)c1ccncc1: 1.4

### C4H3NO (±0.7 kJ/mol)

N#C/C=C/C=O: 0.0
N#C/C=C\C=O: 2.0

### C13H14OS (±1 kJ/mol)

C=C/C=C(/C(=O)C1CCC1)c1cccs1: 0.0
C=C/C=C(\C(=O)C1CCC1)c1cccs1: 5.3